Bridge cut from potassium bromide, K26Br26, heated, 1.5 ps at each temperature, computed:

temperature (K),bonds left from before heating,pieces,outcome
300,98%,1,holds its shape
700,99%,1,holds its shape
1100,89%,1,bends but holds
1600,64%,1,loses its order
2200,41%,2,loses its order and sheds a piece

Pieces at the end of 2200 K: K22Br22 and K4Br4

---

Castle cut from zinc oxide, Zn24O24:

Root-mean-square spreads of the atoms along three axes (Å): as cut 3.7 × 3.5 × 2.4, relaxed 4.2 × 2.5 × 2.1

Energy released: 50.7 eV, ±2%

---

Chain link cut from table salt, Na30Cl30:

Root-mean-square spreads of the atoms along three axes (Å): as cut 5.7 × 5.3 × 1.4, relaxed 4.3 × 3.7 × 1.9

Energy released: 23.5 eV, ±2%

As cut (Å):
Na -8.27 -2.73 0.02
Cl -8.29 -0.01 0.02
Na -8.23 -0.01 2.74
Na -8.24 2.76 0.00
Na -5.49 -5.53 -0.03
Cl -5.51 -2.79 -0.01
Na -5.51 -2.74 2.73
Na -5.53 -0.00 0.02
Cl -5.48 0.02 2.77
Cl -5.49 2.77 0.02
Na -5.49 2.74 2.72
Na -5.50 5.48 0.04
Cl -5.48 5.48 2.75
Na -2.73 -8.23 -0.01
Cl -2.77 -8.21 2.74
Cl -2.76 -5.44 0.00
Cl -2.75 -0.00 -0.02
Na -2.76 0.01 2.74
Cl -2.75 5.51 0.00
Na -2.79 5.47 2.73
Na -2.72 8.23 0.02
Cl -2.74 8.27 2.74
Cl 0.02 -8.26 -0.00
Na -0.01 -8.26 2.77
Na -0.02 -0.02 -0.04
Cl 0.03 0.00 2.74
Na 0.03 5.55 -0.01
Cl -0.00 8.26 0.03
Na -0.03 8.25 2.77
Na 2.76 -8.25 -0.00
Cl 2.75 -8.25 2.72
Cl 2.77 -5.51 -0.02
Cl 2.73 -0.01 0.01
Na 2.73 -0.00 2.79
Cl 2.75 5.49 0.01
Na 2.76 8.24 0.01
Cl 2.72 8.26 2.77
Cl 5.52 -8.27 0.01
Na 5.51 -8.25 2.73
Na 5.51 -5.52 -0.01
Cl 5.51 -5.53 2.78
Na 5.51 0.04 0.00
Cl 5.52 -0.02 2.76
Na 5.47 5.51 -0.03
Cl 5.49 5.50 2.73
Cl 5.49 8.22 -0.03
Na 5.50 8.26 2.73
Cl 8.26 -5.50 -0.00
Na 8.26 -5.49 2.73
Na 8.26 -2.78 -0.00
Cl 8.23 -2.75 2.76
Cl 8.24 -0.03 0.00
Na 8.26 -0.02 2.76
Na 8.26 2.78 0.03
Cl 8.25 2.77 2.74
Cl 8.24 5.54 -0.04
Na 8.25 5.51 2.75
Cl 10.99 -2.73 -0.00
Na 11.02 -0.01 0.02
Cl 10.97 2.75 -0.00

Relaxed (Å):
Na (-4.89, 1.04, -1.52); Cl (-4.88, 2.54, 0.61); Na (-4.36, 2.72, 3.16); Na (-2.70, 0.85, 0.66); Na (-1.05, -4.19, 0.83); Cl (-4.49, -1.26, -0.02); Na (-3.53, -1.82, 2.41); Na (-2.29, -1.87, -1.43); Cl (-2.81, 0.64, 3.39); Cl (-2.33, 0.63, -2.16); Na (0.12, 0.86, 2.54); Na (-1.34, 3.02, -2.11); Cl (-0.99, 2.98, 0.71); Na (1.79, -4.96, -0.32); Cl (-2.36, -4.16, 3.17); Cl (-0.15, -3.40, -1.56); Cl (-1.02, -1.35, 1.16); Na (-0.31, -2.52, 3.71); Cl (-3.49, 4.46, -2.40); Na (-0.82, 4.25, 3.15); Na (-3.31, 4.74, 0.27); Cl (-3.33, 5.16, 3.04); Cl (-0.35, -6.72, 0.40); Na (-0.45, -6.37, 3.10); Na (1.22, -1.36, -0.40); Cl (1.52, -0.80, 4.10); Na (-1.72, 6.34, -2.51); Cl (-1.88, 7.18, -0.03); Na (-1.98, 7.40, 2.56); Na (1.69, -8.27, 1.00); Cl (1.56, -8.00, 3.58); Cl (1.27, -4.32, 2.53); Cl (3.39, -2.76, 0.01); Na (3.29, -2.46, 2.87); Cl (0.48, 4.92, -2.10); Na (0.77, 6.42, 0.23); Cl (0.45, 6.58, 2.94); Cl (3.71, -6.66, 0.40); Na (3.36, -6.13, 3.07); Na (5.43, -4.47, 0.51); Cl (5.26, -4.32, 3.19); Na (5.08, -0.57, 0.32); Cl (5.10, -0.55, 3.05); Na (1.70, 3.21, -0.28); Cl (1.18, 2.90, 3.94); Cl (3.07, 5.19, 0.65); Na (2.81, 4.91, 3.26); Cl (7.09, -2.44, 0.24); Na (7.15, -2.28, 2.93); Na (8.84, -0.30, 0.30); Cl (8.85, -0.29, 2.98); Cl (6.55, 1.63, 0.24); Na (6.92, 1.47, 2.92); Na (5.62, 4.18, 0.81); Cl (5.00, 3.37, 3.37); Cl (2.27, 0.83, 0.64); Na (3.27, 1.28, 3.46); Cl (10.08, 1.07, -1.45); Na (8.58, 3.08, -1.06); Cl (7.56, 5.31, -0.39)

---

Chain link cut from table salt, Na34Cl34:

Root-mean-square spreads of the atoms along three axes (Å): as cut 5.7 × 5.2 × 1.3, relaxed 5.0 × 3.5 × 1.9

Energy released: 18.6 eV, ±2%

---

Letter cut from silicon, H34Si21, heated, 1.5 ps at each temperature:

temperature (K)  bonds left from before heating  pieces  outcome
300              100%                            1       bends but holds
700              100%                            1       bends but holds
1100             100%                            1       bends but holds
1600             100%                            1       bends but holds
2200             100%                            1       bends but holds

Relaxed (Å):
Si (-6.15, -1.49, 2.22); Si (-6.51, -1.33, 6.97); Si (-4.94, -3.02, 3.51); Si (-5.36, -3.02, 8.08); Si (-4.86, 0.03, 0.98); Si (-4.94, -0.04, 5.82); Si (-3.57, -1.59, 4.72); Si (-3.69, -2.14, 9.46); Si (-3.17, 1.15, 2.15); Si (-3.54, 0.99, 7.38); Si (-2.10, -0.63, 3.18); Si (-2.28, -0.82, 8.15); Si (-1.76, -1.99, 6.19); Si (-0.34, -0.80, 4.73); Si (0.68, 1.07, 5.68); Si (2.14, 0.30, 7.32); Si (3.88, -0.91, 6.34); Si (3.04, 2.02, 8.62); Si (5.21, -1.83, 8.02); Si (4.37, 1.11, 10.30); Si (6.09, -0.12, 9.33); H (-7.04, -2.19, 1.26); H (-7.01, -0.73, 3.15); H (-7.47, -1.92, 6.01); H (-7.27, -0.51, 7.95); H (-4.12, -3.92, 2.66); H (-5.86, -3.83, 4.33); H (-4.70, -3.88, 7.06); H (-6.29, -3.87, 8.86); H (-4.18, -0.73, -0.10); H (-5.79, 0.99, 0.34); H (-5.59, 0.92, 4.89); H (-4.31, -1.31, 10.52); H (-2.93, -3.23, 10.10); H (-3.72, 2.06, 3.17); H (-2.34, 1.94, 1.20); H (-4.30, 1.63, 8.48); H (-2.70, 2.01, 6.72); H (-1.84, -1.65, 2.12); H (-1.07, -0.40, 8.91); H (-1.38, -3.40, 6.44); H (0.75, -1.65, 4.18); H (-0.34, 1.98, 6.26); H (1.45, 1.82, 4.66); H (1.40, -0.63, 8.22); H (3.34, -1.96, 5.46); H (4.70, 0.01, 5.52); H (1.95, 2.85, 9.19); H (3.87, 2.88, 7.75); H (6.29, -2.67, 7.46); H (4.35, -2.69, 8.88); H (4.91, 2.17, 11.18); H (3.53, 0.20, 11.12); H (6.99, -0.67, 10.37); H (6.89, 0.78, 8.46)

---

Ring cut from silicon carbide, C48H114Si43, heated, 1.5 ps at each temperature:

| temperature (K) | bonds left from before heating | pieces | outcome |
| --- | --- | --- | --- |
| 300 | 100% | 1 | holds its shape |
| 700 | 100% | 1 | holds its shape |
| 1100 | 100% | 1 | holds its shape |
| 1600 | 100% | 1 | holds its shape |
| 2200 | 100% | 1 | holds its shape |